# Electron affinities of radicals, computed (gas phase, 298.15 K, ±0.02 eV)

| radical | anion | electron affinity (eV) |
| --- | --- | --- |
| CCc1csc(C([NH])=O)n1 | CCc1csc(C([NH-])=O)n1 | 3.238 |